**Proton affinities, computed (isolated molecules, 298.15 K, from a machine-learned potential, ±2 kJ/mol)**

O=[N+]([O-])CC(=S)OCc1cccs1:

ion formed	atom	proton affinity (kJ/mol)
O=[N+]([O-])CC(=[SH+])OCc1cccs1	S	826.0

OC1CCCCC1C(F)(F)F:

ion formed	atom	proton affinity (kJ/mol)
[OH2+]C1CCCCC1C(F)(F)F	O	795.9

O=C(Nc1cc2ncccc2cn1)C1CCCc2ncncc2C1:

ion formed	atom	proton affinity (kJ/mol)
O=C(Nc1cc2ncccc2c[nH+]1)C1CCCc2ncncc2C1	N	959.4
O=C(Nc1cc2[nH+]cccc2cn1)C1CCCc2ncncc2C1	N	948.2
O=C(Nc1cc2ncccc2cn1)C1CCCc2nc[nH+]cc2C1	N	947.6
O=C(Nc1cc2ncccc2cn1)C1CCCc2[nH+]cncc2C1	N	943.2
[OH+]=C(Nc1cc2ncccc2cn1)C1CCCc2ncncc2C1	O	937.3

NC1COC1=O:

ion formed	atom	proton affinity (kJ/mol)
[NH3+]C1COC1=O	N	832.5
NC1COC1=[OH+]	O	796.2

O=C(O)C1CCN(c2ccccc2)CC1:

ion formed	atom	proton affinity (kJ/mol)
O=C(O)C1CC[NH+](c2ccccc2)CC1	N	964.0

C=Cc1cccc(S(=O)(=O)NCC(C)=O)c1:

ion formed	atom	proton affinity (kJ/mol)
C=Cc1cccc(S(=O)(=O)NCC(C)=[OH+])c1	O	864.4
C=Cc1cccc(S(=O)(=[OH+])NCC(C)=O)c1	O	863.3

CC(C)(C)c1ncccc1C(F)(F)F:

ion formed	atom	proton affinity (kJ/mol)
CC(C)(C)c1[nH+]cccc1C(F)(F)F	N	931.4

C=COC(C=CSC)C(C)(C)C:

ion formed	atom	proton affinity (kJ/mol)
C=C[OH+]C(C=CSC)C(C)(C)C	O	840.8
C=COC(C=C[SH+]C)C(C)(C)C	S	838.0